## Conformers, calculated (gas phase, atoms numbered as in the SMILES, hydrogens last, ±0.4 kJ/mol)

### CC[C@@H]1CN(C(N)=O)CCO1

conformer: shape | ΔE (kJ/mol)
- 1: C1-C2-C3-C4 -177°; C4-N5-C6-N7 25°; N5-C6-N7-H20 32° | 0.0
- 2: C1-C2-C3-C4 -176°; C4-N5-C6-N7 -168°; N5-C6-N7-H20 171° | 0.4
- 3: C1-C2-C3-C4 -64°; C4-N5-C6-N7 4°; N5-C6-N7-H20 -171° | 2.2
- 4: C1-C2-C3-C4 64°; C4-N5-C6-N7 6°; N5-C6-N7-H20 -171° | 4.7
- 5: C1-C2-C3-C4 63°; C4-N5-C6-N7 -169°; N5-C6-N7-H20 38° | 4.9

### COC(=O)NC(=O)Nc1cccs1

- 1: C1-O2-C3-O4 0°; O2-C3-N5-C6 180°; C3-N5-C6-O7 -180°; N5-C6-N8-C9 -180°; C6-N8-C9-C10 180°; hydrogen bond N8-H···O4 1.89 Å | 0.0
- 2: C1-O2-C3-O4 0°; O2-C3-N5-C6 -180°; C3-N5-C6-O7 180°; N5-C6-N8-C9 180°; C6-N8-C9-C10 0°; hydrogen bond N8-H···O4 1.87 Å | 3.9
- 3: C1-O2-C3-O4 0°; O2-C3-N5-C6 0°; C3-N5-C6-O7 179°; N5-C6-N8-C9 -180°; C6-N8-C9-C10 179° | 19.1
- 4: C1-O2-C3-O4 0°; O2-C3-N5-C6 0°; C3-N5-C6-O7 -180°; N5-C6-N8-C9 -180°; C6-N8-C9-C10 -3° | 22.6

### CC(=O)OC1CCN(F)CC1

- 1: C1-C2-O4-C5 -180°; C2-O4-C5-C6 -81°; O4 on C5 axial; F9 on N8 equatorial | 0.0
- 2: C1-C2-O4-C5 -179°; C2-O4-C5-C6 80°; O4 on C5 equatorial; F9 on N8 equatorial | 1.1
- 3: C1-C2-O4-C5 179°; C2-O4-C5-C6 82°; O4 on C5 axial; F9 on N8 axial | 3.1
- 4: C1-C2-O4-C5 180°; C2-O4-C5-C6 -63°; O4 on C5 equatorial; F9 on N8 equatorial | 14.2
- 5: C1-C2-O4-C5 -180°; C2-O4-C5-C6 -160° | 27.8

### ClCC1C=CNC=C1

- 1: Cl1-C2-C3-C4 -64° | 0.0
- 2: Cl1-C2-C3-C4 62° | 3.9

### CC(=O)c1noc2ncccc12

- 1: C1-C2-C4-N5 0° | 0.0
- 2: C1-C2-C4-N5 -180° | 27.2

### C=Cc1cccc(/C=C/CC)c1

- 1: C1-C2-C3-C4 -4°; C6-C7-C8-C9 -168°; C8-C9-C10-C11 119° | 0.0
- 2: C1-C2-C3-C4 -3°; C6-C7-C8-C9 -13°; C8-C9-C10-C11 119° | 0.2
- 3: C1-C2-C3-C4 -175°; C6-C7-C8-C9 161°; C8-C9-C10-C11 118° | 0.5
- 4: C1-C2-C3-C4 177°; C6-C7-C8-C9 -163°; C8-C9-C10-C11 121° | 0.5
- 5: C1-C2-C3-C4 5°; C6-C7-C8-C9 -165°; C8-C9-C10-C11 0° | 0.8